Bond lengths and angles, computed (gas phase, atoms numbered as in the SMILES, hydrogens last):

**CSc1cccc(NC(=O)CNC(C)=O)c1**

{"bond": "C1-S2", "length_angstrom": 1.796}
{"bond": "S2-C3", "length_angstrom": 1.758}
{"bond": "C3:C4", "length_angstrom": 1.397}
{"bond": "C4:C5", "length_angstrom": 1.387}
{"bond": "C5:C6", "length_angstrom": 1.388}
{"bond": "C6:C7", "length_angstrom": 1.394}
{"bond": "C7-N8", "length_angstrom": 1.405}
{"bond": "N8-C9", "length_angstrom": 1.358}
{"bond": "C9=O10", "length_angstrom": 1.219}
{"bond": "C9-C11", "length_angstrom": 1.528}
{"bond": "C11-N12", "length_angstrom": 1.451}
{"bond": "N12-C13", "length_angstrom": 1.353}
{"bond": "C13-C14", "length_angstrom": 1.504}
{"bond": "C13=O15", "length_angstrom": 1.226}
{"bond": "C7:C16", "length_angstrom": 1.396}
{"bond": "C16:C3", "length_angstrom": 1.394}

{"angle": "C1-S2-C3", "value_degrees": 102.7}
{"angle": "S2-C3-C4", "value_degrees": 116.6}
{"angle": "S2-C3-C16", "value_degrees": 123.0}
{"angle": "C4-C3-C16", "value_degrees": 120.4}
{"angle": "C3-C4-C5", "value_degrees": 119.6}
{"angle": "C4-C5-C6", "value_degrees": 120.8}
{"angle": "C5-C6-C7", "value_degrees": 119.5}
{"angle": "C6-C7-N8", "value_degrees": 116.9}
{"angle": "C6-C7-C16", "value_degrees": 120.5}
{"angle": "N8-C7-C16", "value_degrees": 122.6}
{"angle": "C7-N8-C9", "value_degrees": 128.5}
{"angle": "N8-C9-O10", "value_degrees": 126.1}
{"angle": "N8-C9-C11", "value_degrees": 112.8}
{"angle": "O10-C9-C11", "value_degrees": 121.1}

**O=C(/C=C/[C@H](O)C1CC1)[C@@H]1CO1**

{"bond": "O1=C2", "length_angstrom": 1.216}
{"bond": "C2-C3", "length_angstrom": 1.480}
{"bond": "C3=C4", "length_angstrom": 1.335}
{"bond": "C4-C5", "length_angstrom": 1.491}
{"bond": "C5-O6", "length_angstrom": 1.416}
{"bond": "C5-C7", "length_angstrom": 1.506}
{"bond": "C7-C8", "length_angstrom": 1.498}
{"bond": "C8-C9", "length_angstrom": 1.504}
{"bond": "C2-C10", "length_angstrom": 1.497}
{"bond": "C10-C11", "length_angstrom": 1.469}
{"bond": "C11-O12", "length_angstrom": 1.421}
{"bond": "C9-C7", "length_angstrom": 1.505}
{"bond": "O12-C10", "length_angstrom": 1.428}

{"angle": "O1-C2-C3", "value_degrees": 123.7}
{"angle": "O1-C2-C10", "value_degrees": 118.8}
{"angle": "C3-C2-C10", "value_degrees": 117.4}
{"angle": "C2-C3-C4", "value_degrees": 119.7}
{"angle": "C3-C4-C5", "value_degrees": 124.9}
{"angle": "C4-C5-O6", "value_degrees": 109.1}
{"angle": "C4-C5-C7", "value_degrees": 111.0}
{"angle": "O6-C5-C7", "value_degrees": 111.6}
{"angle": "C5-C7-C8", "value_degrees": 119.0}
{"angle": "C5-C7-C9", "value_degrees": 118.1}
{"angle": "C8-C7-C9", "value_degrees": 60.1}
{"angle": "C7-C8-C9", "value_degrees": 60.2}
{"angle": "C8-C9-C7", "value_degrees": 59.7}
{"angle": "C2-C10-C11", "value_degrees": 119.6}

**O=C(/C=C\[C@H](O)C1CC1)[C@@H]1CO1**

{"bond": "O1=C2", "length_angstrom": 1.222}
{"bond": "C2-C3", "length_angstrom": 1.473}
{"bond": "C3=C4", "length_angstrom": 1.342}
{"bond": "C4-C5", "length_angstrom": 1.513}
{"bond": "C5-O6", "length_angstrom": 1.417}
{"bond": "C5-C7", "length_angstrom": 1.506}
{"bond": "C7-C8", "length_angstrom": 1.497}
{"bond": "C8-C9", "length_angstrom": 1.507}
{"bond": "C2-C10", "length_angstrom": 1.496}
{"bond": "C10-C11", "length_angstrom": 1.469}
{"bond": "C11-O12", "length_angstrom": 1.421}
{"bond": "C9-C7", "length_angstrom": 1.502}
{"bond": "O12-C10", "length_angstrom": 1.427}

{"angle": "O1-C2-C3", "value_degrees": 124.1}
{"angle": "O1-C2-C10", "value_degrees": 118.3}
{"angle": "C3-C2-C10", "value_degrees": 117.5}
{"angle": "C2-C3-C4", "value_degrees": 123.6}
{"angle": "C3-C4-C5", "value_degrees": 126.1}
{"angle": "C4-C5-O6", "value_degrees": 110.6}
{"angle": "C4-C5-C7", "value_degrees": 110.2}
{"angle": "O6-C5-C7", "value_degrees": 108.9}
{"angle": "C5-C7-C8", "value_degrees": 120.5}
{"angle": "C5-C7-C9", "value_degrees": 119.7}
{"angle": "C8-C7-C9", "value_degrees": 60.3}
{"angle": "C7-C8-C9", "value_degrees": 60.0}
{"angle": "C8-C9-C7", "value_degrees": 59.7}
{"angle": "C2-C10-C11", "value_degrees": 119.5}

**N#CCNC(=O)NC(N)=O**

{"bond": "N1#C2", "length_angstrom": 1.156}
{"bond": "C2-C3", "length_angstrom": 1.474}
{"bond": "C3-N4", "length_angstrom": 1.438}
{"bond": "N4-C5", "length_angstrom": 1.351}
{"bond": "C5=O6", "length_angstrom": 1.214}
{"bond": "C5-N7", "length_angstrom": 1.403}
{"bond": "N7-C8", "length_angstrom": 1.381}
{"bond": "C8-N9", "length_angstrom": 1.365}
{"bond": "C8=O10", "length_angstrom": 1.218}

{"angle": "N1-C2-C3", "value_degrees": 179.0}
{"angle": "C2-C3-N4", "value_degrees": 112.7}
{"angle": "C3-N4-C5", "value_degrees": 119.2}
{"angle": "N4-C5-O6", "value_degrees": 125.1}
{"angle": "N4-C5-N7", "value_degrees": 115.6}
{"angle": "O6-C5-N7", "value_degrees": 119.3}
{"angle": "C5-N7-C8", "value_degrees": 128.3}
{"angle": "N7-C8-N9", "value_degrees": 113.9}
{"angle": "N7-C8-O10", "value_degrees": 123.7}
{"angle": "N9-C8-O10", "value_degrees": 122.4}

**FC[C@H]1CC[C@H](c2ccc(C(F)(F)F)cc2)C1**

{"bond": "F1-C2", "length_angstrom": 1.394}
{"bond": "C2-C3", "length_angstrom": 1.509}
{"bond": "C3-C4", "length_angstrom": 1.547}
{"bond": "C4-C5", "length_angstrom": 1.527}
{"bond": "C5-C6", "length_angstrom": 1.532}
{"bond": "C6-C7", "length_angstrom": 1.503}
{"bond": "C7:C8", "length_angstrom": 1.392}
{"bond": "C8:C9", "length_angstrom": 1.392}
{"bond": "C9:C10", "length_angstrom": 1.387}
{"bond": "C10-C11", "length_angstrom": 1.498}
{"bond": "C11-F12", "length_angstrom": 1.336}
{"bond": "C11-F13", "length_angstrom": 1.342}
{"bond": "C11-F14", "length_angstrom": 1.341}
{"bond": "C10:C15", "length_angstrom": 1.393}
{"bond": "C15:C16", "length_angstrom": 1.385}
{"bond": "C6-C17", "length_angstrom": 1.535}
{"bond": "C17-C3", "length_angstrom": 1.545}
{"bond": "C16:C7", "length_angstrom": 1.399}

{"angle": "F1-C2-C3", "value_degrees": 109.8}
{"angle": "C2-C3-C4", "value_degrees": 112.2}
{"angle": "C2-C3-C17", "value_degrees": 112.4}
{"angle": "C4-C3-C17", "value_degrees": 105.6}
{"angle": "C3-C4-C5", "value_degrees": 105.3}
{"angle": "C4-C5-C6", "value_degrees": 103.1}
{"angle": "C5-C6-C7", "value_degrees": 114.8}
{"angle": "C5-C6-C17", "value_degrees": 102.2}
{"angle": "C7-C6-C17", "value_degrees": 115.0}
{"angle": "C6-C7-C8", "value_degrees": 120.6}
{"angle": "C6-C7-C16", "value_degrees": 121.1}
{"angle": "C8-C7-C16", "value_degrees": 118.3}
{"angle": "C7-C8-C9", "value_degrees": 121.3}
{"angle": "C8-C9-C10", "value_degrees": 119.5}

**NCN(C(=O)O)c1ccncc1**

{"bond": "N1-C2", "length_angstrom": 1.435}
{"bond": "C2-N3", "length_angstrom": 1.478}
{"bond": "N3-C4", "length_angstrom": 1.364}
{"bond": "C4=O5", "length_angstrom": 1.212}
{"bond": "C4-O6", "length_angstrom": 1.348}
{"bond": "N3-C7", "length_angstrom": 1.412}
{"bond": "C7:C8", "length_angstrom": 1.393}
{"bond": "C8:C9", "length_angstrom": 1.387}
{"bond": "C9:N10", "length_angstrom": 1.336}
{"bond": "N10:C11", "length_angstrom": 1.333}
{"bond": "C11:C12", "length_angstrom": 1.389}
{"bond": "C12:C7", "length_angstrom": 1.394}

{"angle": "N1-C2-N3", "value_degrees": 116.6}
{"angle": "C2-N3-C4", "value_degrees": 114.7}
{"angle": "C2-N3-C7", "value_degrees": 119.7}
{"angle": "C4-N3-C7", "value_degrees": 125.2}
{"angle": "N3-C4-O5", "value_degrees": 123.4}
{"angle": "N3-C4-O6", "value_degrees": 114.0}
{"angle": "O5-C4-O6", "value_degrees": 122.6}
{"angle": "N3-C7-C8", "value_degrees": 122.7}
{"angle": "N3-C7-C12", "value_degrees": 119.8}
{"angle": "C8-C7-C12", "value_degrees": 117.4}
{"angle": "C7-C8-C9", "value_degrees": 118.7}
{"angle": "C8-C9-N10", "value_degrees": 124.6}
{"angle": "C9-N10-C11", "value_degrees": 116.1}
{"angle": "N10-C11-C12", "value_degrees": 124.2}